**Computed bond dissociation enthalpies of CCC=CN[N+](=O)[O-] (isolated molecules, 298.15 K, machine-learned potential, ±1.9 kJ/mol)**

bond: radicals formed | bond dissociation enthalpy (kJ/mol)
C-H: CC[C]=CN[N+](=O)[O-] + [H] | 459
C-H: CCC=[C]N[N+](=O)[O-] + [H] | 454
C-N: [CH]=CCC + [NH][N+](=O)[O-] | 433
C-C: [CH2]C + [CH]=CN[N+](=O)[O-] | 427
C-H: [CH2]CC=CN[N+](=O)[O-] + [H] | 426
N-H: CCC=C[N][N+](=O)[O-] + [H] | 359
C-H: C[CH]C=CN[N+](=O)[O-] + [H] | 345
C-C: [CH3] + [CH2]C=CN[N+](=O)[O-] | 304
N-N: CCC=C[NH] + O=[N+][O-] | 140